Electron affinities of radicals, computed (gas phase, 298.15 K, ±0.5 kcal/mol):

radical	anion	electron affinity (kcal/mol)
O=C(NC[S])OCO	O=C(NC[S-])OCO	61.4
O=C(NC[S])OCCl	O=C(NC[S-])OCCl	61.6
O=C([N]CS)OCO	O=C([N-]CS)OCO	77.3
O=C([N]CS)OCCl	O=C([N-]CS)OCCl	79.4